Calculated enthalpies of isomers of C18H20N2 (isolated molecules, 298.15 K, ±0.3 kcal/mol)

isomer,ΔH relative to the lowest isomer listed (kcal/mol)
C(=N\[C@H]1C[C@H]2CCN[C@H]2C1)/c1ccc2ccccc2c1,0.0
C(=N/[C@H]1C[C@@H]2CCN[C@@H]2C1)/c1ccc2ccccc2c1,4.8
C(=N/[C@H]1C[C@H]2CCN[C@H]2C1)/c1ccc2ccccc2c1,5.6
C(=N/[C@H]1C[C@@H]2CCN[C@H]2C1)/c1ccc2ccccc2c1,16.4